# Computed proton affinity by substituent (gas phase, 298.15 K, machine-learned potential, ±0.5 kcal/mol)

substituent	molecule	product	proton affinity (kcal/mol)
hydroxy	ON1CCN(C(F)(F)F)CC1	O[NH+]1CCN(C(F)(F)F)CC1	209.2
dimethylamino	CN(C)N1CCN(C(F)(F)F)CC1	CN(C)[NH+]1CCN(C(F)(F)F)CC1	221.4
aminomethyl	NCN1CCN(C(F)(F)F)CC1	NC[NH+]1CCN(C(F)(F)F)CC1	226.3
methoxy	CON1CCN(C(F)(F)F)CC1	CO[NH+]1CCN(C(F)(F)F)CC1	214.2
cyclopropyl	FC(F)(F)N1CCN(C2CC2)CC1	FC(F)(F)N1CC[NH+](C2CC2)CC1	222.2
methylthio	CSN1CCN(C(F)(F)F)CC1	CS[NH+]1CCN(C(F)(F)F)CC1	212.9
cyano	N#CN1CCN(C(F)(F)F)CC1	N#C[NH+]1CCN(C(F)(F)F)CC1	186.3
ethynyl	C#CN1CCN(C(F)(F)F)CC1	C#C[NH+]1CCN(C(F)(F)F)CC1	203.8